Calculated positions (bohr) and forces (hartree/bohr, ±0.00018), distorted molecules. Atoms in the order of the SMILES, hydrogens last

NC(=O)C(=O)C(=O)Oc1ccccc1:

Energy above the relaxed shape: 0.0729 hartree

atom x y z Fx Fy Fz
N1 8.746 -0.297 -0.174 -0.0271 0.0223 0.0233
C2 6.114 0.365 -0.004 0.0691 0.0224 0.0075
O3 5.377 2.143 1.222 -0.0078 -0.0021 0.0098
C4 4.388 -0.944 -1.816 0.0678 -0.0157 0.0040
O5 5.310 -2.442 -3.224 0.0014 -0.0262 -0.0263
C6 1.851 -0.142 -1.909 -0.1018 0.0894 -0.0295
O7 0.997 1.617 -3.224 0.0363 -0.0526 0.0263
O8 0.436 -1.277 -0.163 0.1040 -0.0528 -0.0095
C9 -1.818 -0.591 0.278 -0.1591 0.0278 0.0204
C10 -3.972 -2.204 -0.527 0.0538 0.0260 0.0020
C11 -6.434 -1.502 -0.130 0.0750 0.0533 0.0425
C12 -6.836 0.690 1.311 -0.0794 0.0073 -0.0176
C13 -4.923 2.226 2.037 0.0319 0.0467 0.0462
C14 -2.355 1.656 1.626 -0.0354 -0.0623 -0.0355
H15 9.284 -1.567 -1.484 0.0005 0.0012 0.0038
H16 10.112 0.690 0.949 -0.0384 -0.0229 -0.0283
H17 -3.515 -3.875 -1.591 0.0016 -0.0042 -0.0019
H18 -7.780 -2.580 -0.834 -0.0661 -0.0454 -0.0273
H19 -8.960 1.338 1.556 0.0493 -0.0136 0.0004
H20 -5.205 3.977 3.300 -0.0047 -0.0298 -0.0262
H21 -0.823 2.631 2.303 0.0291 0.0312 0.0157

N#C[C@@H](C[C@H]1CO1)c1cccs1:

Energy above the relaxed shape: 0.0365 hartree

atom x y z Fx Fy Fz
N1 -3.540 4.115 2.808 0.0007 -0.0005 -0.0004
C2 -2.054 2.887 1.777 -0.0013 -0.0004 0.0011
C3 -0.196 1.241 0.527 0.0049 -0.0038 -0.0033
C4 -0.174 -1.369 1.811 0.0458 -0.0395 -0.0339
C5 0.605 -1.174 4.527 0.0065 -0.0047 -0.0041
C6 2.305 -3.026 5.665 0.0000 0.0007 0.0009
O7 3.220 -0.596 4.909 -0.0009 0.0003 0.0010
C8 -0.665 1.087 -2.268 -0.0001 0.0006 -0.0008
C9 0.937 1.827 -4.153 -0.0004 0.0000 0.0000
C10 -0.063 1.372 -6.607 0.0009 0.0003 0.0002
C11 -2.402 0.296 -6.526 -0.0004 -0.0002 0.0004
S12 -3.404 -0.169 -3.485 -0.0004 0.0000 0.0001
H13 1.662 2.097 0.801 -0.0002 0.0000 -0.0001
H14 -2.044 -2.229 1.663 0.0031 -0.0033 -0.0028
H15 1.567 -2.916 0.488 -0.0568 0.0504 0.0428
H16 -0.657 -0.134 5.763 -0.0010 0.0002 -0.0007
H17 2.978 -4.587 4.527 -0.0004 -0.0001 -0.0005
H18 2.257 -3.335 7.686 0.0000 0.0002 -0.0001
H19 2.757 2.674 -3.790 0.0002 0.0000 0.0001
H20 0.907 1.828 -8.341 -0.0001 -0.0001 0.0002
H21 -3.596 -0.243 -8.082 -0.0001 -0.0001 -0.0001